# Computed electron affinities of radicals (gas phase, 298.15 K, ±0.5 kcal/mol)

radical: anion | electron affinity (kcal/mol)
- CS(=O)(=O)[CH]OCC(F)(F)F: CS(=O)(=O)[CH-]OCC(F)(F)F | 53.9
- [CH2]S(=O)(=O)COCC(F)(F)F: [CH2-]S(=O)(=O)COCC(F)(F)F | 61.7